Geometry of O=C(COC[C@@H]1CNC[C@@H]1CCO)Nc1nnsn1, C10H17N5O3S, calculated (gas phase, Å, at the energy minimum)

36
O=C(COC[C@@H]1CNC[C@@H]1CCO)Nc1nnsn1
C 4.6933 -1.4281 1.2256
H -1.7095 3.3201 1.3909
N 6.0273 -0.3074 -0.1087
H 2.3446 -0.1775 -0.0880
C -1.9989 2.6655 0.5690
C -1.5524 -0.0204 -2.0333
N 3.5136 -2.0099 1.6149
H -4.1638 -0.1835 -1.3909
N 5.7610 -1.5067 2.0002
N 4.8214 -0.7615 0.0361
C -3.5490 0.6462 -1.0193
C -2.6902 0.1639 0.1497
H -3.2424 -0.5776 0.7273
O 0.7060 -1.2935 -0.6802
H 0.1826 0.5711 0.0452
H -3.1374 1.4117 1.8307
N -2.5441 1.0674 -2.0008
H -2.9065 3.0894 0.1272
H -4.2097 1.4729 -0.7609
H 2.6660 -1.6262 -1.0214
O 1.3626 -2.6137 1.5980
S 6.9286 -0.7238 1.2038
H -1.4565 0.9525 1.7428
O -0.9449 2.6950 -0.3725
C -0.1785 -0.4620 0.0658
C -2.3014 1.2826 1.1364
H -1.3424 2.3147 -1.1743
H 3.5538 -2.5241 2.4815
H -2.9500 1.2317 -2.9118
C 2.2411 -2.0004 1.0414
H -1.8343 -0.8103 -2.7346
C 2.0249 -1.2132 -0.2445
H -1.7784 -1.6296 -0.6221
H -0.5772 0.3620 -2.3332
H -0.2245 -0.8102 1.1006
C -1.5349 -0.5671 -0.5907

Rotational constants (GHz): 0.779, 0.125, 0.120